# Isomers, calculated (isolated molecules, 298.15 K)

## C11H12F3NO (±3 kJ/mol)

| isomer | ΔH relative to the lowest isomer listed (kJ/mol) |
| --- | --- |
| COC[C@H]1N[C@@H]1c1ccc(C(F)(F)F)cc1 | 40 |
| OCC[C@H]1N[C@@H]1c1ccc(C(F)(F)F)cc1 | 0 |

## C7H16N2S (±0.8 kJ/mol)

| isomer | ΔH relative to the lowest isomer listed (kJ/mol) |
| --- | --- |
| CS/C=C\N(C)CN(C)C | 15 |
| CS/C=C/N(C)CN(C)C | 0 |

## C6H10O2S (±0.8 kJ/mol)

| isomer | ΔH relative to the lowest isomer listed (kJ/mol) |
| --- | --- |
| COC(=O)/C(C)=C/SC | 0 |
| COC(=O)/C(C)=C\SC | 8 |

## C10H12F2O2 (±3 kJ/mol)

| isomer | ΔH relative to the lowest isomer listed (kJ/mol) |
| --- | --- |
| Cc1ccc(CO)c(C(F)F)c1CO | 75 |
| Cc1ccc(C(O)(O)CC(F)F)cc1 | 0 |
| CO[C@](O)(CCF)c1ccc(F)cc1 | 84 |
| FCCOCOCc1ccc(F)cc1 | 152 |
| O[C@H](c1coc(C(F)F)c1)C1CCC1 | 205 |
| O[C@@H](CCF)[C@H](O)c1ccc(F)cc1 | 72 |